Calculated deprotonation enthalpies (isolated molecules, 298.15 K, ±0.5 kcal/mol)

CCN1C=CNC=C1:

ion formed: atom, deprotonation enthalpy (kcal/mol)
CCN1C=C[N-]C=C1: N, 363.1

COc1ccc(N2C=CNC=C2)cc1:

COc1ccc(N2C=C[N-]C=C2)cc1: N, 354.7

CP(C)N1C=CNC=C1:

CP(C)N1C=C[N-]C=C1: N, 359.1

CS(=O)N1C=CNC=C1:

CS(=O)N1C=C[N-]C=C1: N, 348.5
[CH2-]S(=O)N1C=CNC=C1: C, 366.5